Effects of one substituent, calculated (isolated molecules, 298.15 K, from a machine-learned potential, ±0.02 eV):

**Bond dissociation enthalpy**

substituent,molecule,product,bond dissociation enthalpy (eV)
H,CC(N)CC(F)(F)F,[CH3] + N[CH]CC(F)(F)F,3.582
nitro,NC(C[N+](=O)[O-])CC(F)(F)F,N[CH]CC(F)(F)F + [CH2][N+](=O)[O-],3.528
amino,NCC(N)CC(F)(F)F,[CH2]N + N[CH]CC(F)(F)F,3.293
chloro,NC(CCl)CC(F)(F)F,N[CH]CC(F)(F)F + [CH2]Cl,3.515
dimethylamino,CN(C)CC(N)CC(F)(F)F,[CH2]N(C)C + N[CH]CC(F)(F)F,3.255
methyl,CCC(N)CC(F)(F)F,[CH2]C + N[CH]CC(F)(F)F,3.527
vinyl,C=CCC(N)CC(F)(F)F,[CH2]C=C + N[CH]CC(F)(F)F,2.942
carbamoyl,NC(=O)CC(N)CC(F)(F)F,[CH2]C(N)=O + N[CH]CC(F)(F)F,3.491
methoxy,COCC(N)CC(F)(F)F,[CH2]OC + N[CH]CC(F)(F)F,3.466
hydroxy,NC(CO)CC(F)(F)F,N[CH]CC(F)(F)F + [CH2]O,3.516
bromo,NC(CBr)CC(F)(F)F,N[CH]CC(F)(F)F + [CH2]Br,3.565
acetamido,CC(=O)NCC(N)CC(F)(F)F,[CH2]NC(C)=O + N[CH]CC(F)(F)F,3.329
carboxy,NC(CC(=O)O)CC(F)(F)F,N[CH]CC(F)(F)F + [CH2]C(=O)O,3.434
hydroxymethyl,NC(CCO)CC(F)(F)F,N[CH]CC(F)(F)F + [CH2]CO,3.601
methylsulfonyl,CS(=O)(=O)CC(N)CC(F)(F)F,[CH2]S(C)(=O)=O + N[CH]CC(F)(F)F,3.661
trifluoromethyl,NC(CC(F)(F)F)CC(F)(F)F,N[CH]CC(F)(F)F + [CH2]C(F)(F)F,3.633
methylthio,CSCC(N)CC(F)(F)F,[CH2]SC + N[CH]CC(F)(F)F,3.228
isopropyl,CC(C)CC(N)CC(F)(F)F,[CH2]C(C)C + N[CH]CC(F)(F)F,3.519
fluoro,NC(CF)CC(F)(F)F,N[CH]CC(F)(F)F + [CH2]F,3.640
aminomethyl,NCCC(N)CC(F)(F)F,[CH2]CN + N[CH]CC(F)(F)F,3.557

**Deprotonation enthalpy**

substituent,molecule,product,deprotonation enthalpy (eV)
formyl,O=CCC(O)CC=O,O=CCC([O-])CC=O,15.524
mercapto,O=CCC(O)CS,O=CCC([O-])CS,15.632
methoxy,COCC(O)CC=O,COCC([O-])CC=O,15.754
acetoxy,CC(=O)OCC(O)CC=O,CC(=O)OCC([O-])CC=O,15.610
methylthio,CSCC(O)CC=O,CSCC([O-])CC=O,15.597
ethynyl,C#CCC(O)CC=O,C#CCC([O-])CC=O,15.747
azidocarbonyl,[N-]=[N+]=NC(=O)CC(O)CC=O,[N-]=[N+]=NC(=O)CC([O-])CC=O,15.496
methoxycarbonyl,COC(=O)CC(O)CC=O,COC(=O)CC([O-])CC=O,15.663
cyclopropyl,O=CCC(O)CC1CC1,O=CCC([O-])CC1CC1,15.817
isopropyl,CC(C)CC(O)CC=O,CC(C)CC([O-])CC=O,15.822
nitro,O=CCC(O)C[N+](=O)[O-],O=CCC([O-])C[N+](=O)[O-],15.191
fluoro,O=CCC(O)CF,O=CCC([O-])CF,15.596
dimethylamino,CN(C)CC(O)CC=O,CN(C)CC([O-])CC=O,15.878
carboxy,O=CCC(O)CC(=O)O,O=CCC([O-])CC(=O)O,15.461
benzyl,O=CCC(O)CCc1ccccc1,O=CCC([O-])CCc1ccccc1,15.664
trifluoromethyl,O=CCC(O)CC(F)(F)F,O=CCC([O-])CC(F)(F)F,15.510
amino,NCC(O)CC=O,NCC([O-])CC=O,15.679
acetamido,CC(=O)NCC(O)CC=O,CC(=O)NCC([O-])CC=O,15.333
methyl,CCC(O)CC=O,CCC([O-])CC=O,15.852
hydroxymethyl,O=CCC(O)CCO,O=CCC([O-])CCO,15.258

**Oxidation of the sulfur atom with hydrogen peroxide with OO**

substituent,molecule,product,reaction enthalpy (eV)
4-methoxyphenyl,COc1ccc(CSCN)cc1,COc1ccc(CS(=O)CN)cc1 + O,-2.297
methoxycarbonyl,COC(=O)CSCN,COC(=O)CS(=O)CN + O,-2.184
ethynyl,C#CCSCN,C#CCS(=O)CN + O,-2.308
formyl,NCSCC=O,NCS(=O)CC=O + O,-2.123
tert-butyl,CC(C)(C)CSCN,CC(C)(C)CS(=O)CN + O,-2.269
mercapto,NCSCS,NCS(=O)CS + O,-2.334
cyano,N#CCSCN,N#CCS(=O)CN + O,-2.218
methylsulfonyl,CS(=O)(=O)CSCN,CS(=O)(=O)CS(=O)CN + O,-2.123
aminomethyl,NCCSCN,NCCS(=O)CN + O,-2.320
fluoro,NCSCF,NCS(=O)CF + O,-2.054
acetoxy,CC(=O)OCSCN,CC(=O)OCS(=O)CN + O,-2.048
isopropenyl,C=C(C)CSCN,C=C(C)CS(=O)CN + O,-2.252
acetamido,CC(=O)NCSCN,CC(=O)NCS(=O)CN + O,-2.337
isopropyl,CC(C)CSCN,CC(C)CS(=O)CN + O,-2.258
chloro,NCSCCl,NCS(=O)CCl + O,-2.166
methyl,CCSCN,CCS(=O)CN + O,-2.297
nitro,NCSC[N+](=O)[O-],NCS(=O)C[N+](=O)[O-] + O,-2.042
hydroxy,NCSCO,NCS(=O)CO + O,-2.218
hydroxymethyl,NCSCCO,NCS(=O)CCO + O,-2.150
trifluoromethyl,NCSCC(F)(F)F,NCS(=O)CC(F)(F)F + O,-2.113